Conformers (calculated, isolated molecules, atoms numbered as in the SMILES, hydrogens last, ±0.1 kcal/mol)

c1snnc1C[C@@]12CCCCCC[C@@H]1CCCC2

conformer	shape	relative energy (kcal/mol)
1	N4-C5-C6-C7 90°; C5-C6-C7-C8 61°; C6 on C7 axial; C8 on C7 equatorial; C13 on C14 axial	0.00
2	N4-C5-C6-C7 -93°; C5-C6-C7-C8 56°; C6 on C7 axial; C8 on C7 equatorial; C13 on C14 axial	0.09
3	N4-C5-C6-C7 -73°; C5-C6-C7-C8 -57°; C6 on C7 axial; C8 on C7 equatorial; C13 on C14 axial	1.01
4	N4-C5-C6-C7 81°; C5-C6-C7-C8 57°; C6 on C7 axial; C8 on C7 equatorial; C13 on C14 axial	1.99

c1snnc1CC[C@@H]1CCCCc2nnoc21

conformer	shape	relative energy (kcal/mol)
1	N4-C5-C6-C7 56°; C5-C6-C7-C8 55°; C6-C7-C8-C9 -168°	0.00
2	N4-C5-C6-C7 64°; C5-C6-C7-C8 179°; C6-C7-C8-C9 -174°	0.26
3	N4-C5-C6-C7 90°; C5-C6-C7-C8 -56°; C6-C7-C8-C9 -62°	0.46
4	N4-C5-C6-C7 74°; C5-C6-C7-C8 176°; C6-C7-C8-C9 60°	0.51
5	N4-C5-C6-C7 -74°; C5-C6-C7-C8 179°; C6-C7-C8-C9 -164°	0.67

c1snnc1CCc1onc2c1[C@@H]1CCCC[C@H]1N2

conformer	shape	relative energy (kcal/mol)
1	N4-C5-C6-C7 64°; C5-C6-C7-C8 59°; C6-C7-C8-O9 86°; C12 on C13 equatorial; N19 on C18 equatorial	0.00
2	N4-C5-C6-C7 -95°; C5-C6-C7-C8 -62°; C6-C7-C8-O9 100°; C12 on C13 equatorial; N19 on C18 equatorial	3.30
3	N4-C5-C6-C7 63°; C5-C6-C7-C8 180°; C6-C7-C8-O9 66°; C12 on C13 equatorial; N19 on C18 equatorial	3.83